Deprotonation enthalpies (calculated, gas phase, 298.15 K, machine-learned potential, ±2 kJ/mol)

**CC(C)(C)c1cc(Cl)nc(S(C)(=O)=O)n1**

| ion formed | atom | deprotonation enthalpy (kJ/mol) |
| --- | --- | --- |
| [CH2-]S(=O)(=O)c1nc(Cl)cc(C(C)(C)C)n1 | C | 1511.3 |

**O=C(O)c1cccc(C(=O)OCO)c1**

| ion formed | atom | deprotonation enthalpy (kJ/mol) |
| --- | --- | --- |
| O=C([O-])c1cccc(C(=O)OCO)c1 | O | 1398.1 |